## Enthalpies of homolysis (calculated, gas phase, 298.15 K, ±0.5 kcal/mol)

### N#CCC(c1ccccc1)C(F)F

bond: radicals formed, enthalpy of homolysis (kcal/mol)
C-C: [CH2]C#N + FC(F)[CH]c1ccccc1, 72.6
C-C: N#CC[CH]c1ccccc1 + F[CH]F, 82.7
C-H: N#CC[C](c1ccccc1)C(F)F + [H], 91.2
C-H: N#C[CH]C(c1ccccc1)C(F)F + [H], 94.1
C-H: N#CCC([C](F)F)c1ccccc1 + [H], 102.1
C-C: N#CC[CH]C(F)F + [c]1ccccc1, 103.9
C-H: N#CCC(c1[c]cccc1)C(F)F + [H], 113.0
C-H: N#CCC(c1c[c]ccc1)C(F)F + [H], 113.0
C-H: N#CCC(c1cc[c]cc1)C(F)F + [H], 113.1
C-C: [C]#N + [CH2]C(c1ccccc1)C(F)F, 120.0
C-F: N#CCC([CH]F)c1ccccc1 + [F], 120.3

### C=CC1CC(=O)N(F)C1

F-N: C=CC1C[N]C(=O)C1 + [F], 70.2
C-H: C=C[C]1CC(=O)N(F)C1 + [H], 84.4
C-H: C=CC1[CH]C(=O)N(F)C1 + [H], 95.2
C-H: C=CC1[CH]N(F)C(=O)C1 + [H], 96.0
C-C: [CH]=C + O=C1C[CH]CN1F, 99.8
C-H: C=[C]C1CC(=O)N(F)C1 + [H], 108.9
C-H: [CH]=CC1CC(=O)N(F)C1 + [H], 111.6

### CS(=O)(=O)c1cocc1Cl

C-S: [CH3] + O=[S](=O)c1cocc1Cl, 74.2
C-S: C[S](=O)=O + Clc1[c]coc1, 88.6
C-Cl: CS(=O)(=O)c1[c]coc1 + [Cl], 100.8
C-H: [CH2]S(=O)(=O)c1cocc1Cl + [H], 104.6
C-H: CS(=O)(=O)c1co[c]c1Cl + [H], 122.2
C-H: CS(=O)(=O)c1[c]occ1Cl + [H], 122.3

### CP(C)N(N)C1COCN1

N-N: CP(C)[N]C1COCN1 + [NH2], 55.8
N-P: C[P]C + N[N]C1COCN1, 59.1
C-N: CP(C)[N]N + [CH]1COCN1, 65.9
C-P: [CH3] + C[P]N(N)C1COCN1, 72.4
N-H: CP(C)N([NH])C1COCN1 + [H], 81.9
C-H: CP(C)N(N)[C]1COCN1 + [H], 92.2
C-H: CP(C)N(N)C1[CH]OCN1 + [H], 93.5
N-H: CP(C)N(N)C1COC[N]1 + [H], 93.7
C-H: CP(C)N(N)C1CO[CH]N1 + [H], 94.1
C-H: [CH2]P(C)N(N)C1COCN1 + [H], 98.2

### CC(=O)ONC(=O)O

N-O: CC([O])=O + [NH]C(=O)O, 60.2
C-O: C[C]=O + [O]NC(=O)O, 68.6
C-N: CC(=O)O[NH] + O=[C]O, 83.2
N-H: CC(=O)O[N]C(=O)O + [H], 96.6
C-C: [CH3] + O=[C]ONC(=O)O, 97.3
C-H: [CH2]C(=O)ONC(=O)O + [H], 99.1
C-O: CC(=O)ON[C]=O + [OH], 107.6
O-H: CC(=O)ONC([O])=O + [H], 111.6

### COCCc1cccc(N(C)C)c1

C-N: C[N]c1cccc(CCOC)c1 + [CH3], 69.7
C-C: [CH2]OC + [CH2]c1cccc(N(C)C)c1, 75.0
C-O: [CH3] + CN(C)c1cccc(CC[O])c1, 83.4
C-O: C[O] + [CH2]Cc1cccc(N(C)C)c1, 86.5
C-H: COC[CH]c1cccc(N(C)C)c1 + [H], 89.3
C-H: [CH2]N(C)c1cccc(CCOC)c1 + [H], 90.0
C-N: COCCc1c[c]ccc1 + C[N]C, 94.3
C-H: CO[CH]Cc1cccc(N(C)C)c1 + [H], 95.2
C-H: [CH2]OCCc1cccc(N(C)C)c1 + [H], 96.1
C-C: [CH2]COC + CN(C)c1c[c]ccc1, 103.2
C-H: COCCc1[c]c(N(C)C)ccc1 + [H], 111.2
C-H: COCCc1cc[c]c(N(C)C)c1 + [H], 111.4
C-H: COCCc1c[c]cc(N(C)C)c1 + [H], 112.1
C-H: COCCc1[c]ccc(N(C)C)c1 + [H], 113.7